Calculated reaction energies (isolated molecules, 298.15 K, from a machine-learned potential, ±0.6 kcal/mol)

reaction	heat of reaction (kcal/mol)
OC1COC(F)C1 = FC1C=CCO1 + water, O	11.8
OC1COC(O)C1 = O=C1CC(O)CO1 + hydrogen, [H][H]	6.4
OC1COC(c2ccccc2)C1 = C1=CC(c2ccccc2)OC1 + water, O	10.4
OCC1CC(C(F)(F)F)CO1 + methane, C = CC1CC(C(F)(F)F)CO1 + methanol, CO	6.3
OCC1CC(O)CO1 + chlorine, ClCl = OCC1CC(O)C(Cl)O1 + hydrogen chloride, Cl	-34.7
OCC1COC(Br)C1 = C=C1COC(Br)C1 + water, O	8.4
OCC1COC(C(F)(F)F)C1 + chlorine, ClCl = OCC1CC(C(F)(F)F)OC1Cl + hydrogen chloride, Cl	-33.2
OCC1COC(F)C1 + methane, C = CC1COC(F)C1 + methanol, CO	5.5